Conformers, calculated (gas phase, atoms numbered as in the SMILES, hydrogens last, ±0.4 kJ/mol):

CC[C@@]1(C(C)(C)C)C[C@@H]2[C@@H](S(N)(=O)=O)C[C@@H](S)N[C@@]2(F)CN1:

conformer  shape                                                                                                                                                                                                                                                                                                                 relative energy (kJ/mol)
1          C1-C2-C3-C4 -64°; C2-C3-C4-C5 -160°; C9-C10-S11-N12 172°; C10-S11-N12-H41 -111°; C15-C16-S17-H46 62°; C2 on C3 axial; C4 on C3 equatorial; C10 on C9 equatorial; N18 on C19 equatorial; F20 on C19 axial; C8 on C9 equatorial; S11 on C10 equatorial; S17 on C16 equatorial; F20 on C19 axial; C21 on C19 equatorial  0.00
2          C1-C2-C3-C4 65°; C2-C3-C4-C5 43°; C9-C10-S11-N12 -81°; C10-S11-N12-H41 -118°; C15-C16-S17-H46 62°; C2 on C3 axial; C4 on C3 equatorial; C10 on C9 equatorial; N18 on C19 equatorial; F20 on C19 axial; C8 on C9 equatorial; S11 on C10 equatorial; S17 on C16 equatorial; F20 on C19 axial; C21 on C19 equatorial     7.70
3          C1-C2-C3-C4 -63°; C2-C3-C4-C5 81°; C9-C10-S11-N12 53°; C10-S11-N12-H41 115°; C15-C16-S17-H46 -86°; C2 on C3 axial; C4 on C3 equatorial; C10 on C9 equatorial; N18 on C19 equatorial; F20 on C19 axial; C8 on C9 equatorial; S11 on C10 equatorial; S17 on C16 equatorial; F20 on C19 axial; C21 on C19 equatorial     8.28
4          C1-C2-C3-C4 65°; C2-C3-C4-C5 43°; C9-C10-S11-N12 52°; C10-S11-N12-H41 -117°; C15-C16-S17-H46 -88°; C2 on C3 axial; C4 on C3 equatorial; C10 on C9 equatorial; N18 on C19 equatorial; F20 on C19 axial; C8 on C9 equatorial; S11 on C10 equatorial; S17 on C16 equatorial; F20 on C19 axial; C21 on C19 equatorial     12.22
5          C1-C2-C3-C4 -65°; C2-C3-C4-C5 -160°; C9-C10-S11-N12 -81°; C10-S11-N12-H41 -117°; C15-C16-S17-H46 62°; C2 on C3 axial; C4 on C3 equatorial; C10 on C9 equatorial; N18 on C19 equatorial; F20 on C19 axial; C8 on C9 equatorial; S11 on C10 equatorial; S17 on C16 equatorial; F20 on C19 axial; C21 on C19 equatorial  12.82

CC[C@@]1(C(C)(C)C)C[C@@H]2[C@H](S(N)(=O)=O)C[C@H](S)N[C@@]2(F)CN1:

conformer  shape                                                                                                   relative energy (kJ/mol)
1          C1-C2-C3-C4 93°; C2-C3-C4-C5 70°; C9-C10-S11-N12 172°; C10-S11-N12-H41 -117°; C15-C16-S17-H46 -60°      0.00
2          C1-C2-C3-C4 -66°; C2-C3-C4-C5 -41°; C9-C10-S11-N12 172°; C10-S11-N12-H41 117°; C15-C16-S17-H46 -60°     0.31
3          C1-C2-C3-C4 65°; C2-C3-C4-C5 162°; C9-C10-S11-N12 66°; C10-S11-N12-H41 -115°; C15-C16-S17-H46 167°      8.36
4          C1-C2-C3-C4 -172°; C2-C3-C4-C5 -172°; C9-C10-S11-N12 56°; C10-S11-N12-H41 -123°; C15-C16-S17-H46 -60°   12.00
5          C1-C2-C3-C4 -169°; C2-C3-C4-C5 -171°; C9-C10-S11-N12 -71°; C10-S11-N12-H41 -122°; C15-C16-S17-H46 143°  16.79

CC[C@@]1(C(C)(C)C)C[C@H]2[C@@H](S(N)(=O)=O)C[C@H](S)N[C@@]2(F)CN1:

conformer  shape                                                                                                                                                                                                                                                                                                      relative energy (kJ/mol)
1          C1-C2-C3-C4 166°; C2-C3-C4-C5 42°; C9-C10-S11-N12 -163°; C10-S11-N12-H41 -129°; C15-C16-S17-H46 81°; C2 on C3 equatorial; C4 on C3 axial; C10 on C9 equatorial; N18 on C19 axial; F20 on C19 equatorial; C8 on C9 axial; S11 on C10 equatorial; S17 on C16 axial; F20 on C19 axial; C21 on C19 equatorial  0.00
2          C1-C2-C3-C4 166°; C2-C3-C4-C5 160°; C9-C10-S11-N12 81°; C10-S11-N12-H41 -115°; C15-C16-S17-H46 -73°; C2 on C3 equatorial; C4 on C3 axial; C10 on C9 equatorial; N18 on C19 axial; F20 on C19 equatorial; C8 on C9 axial; S11 on C10 equatorial; S17 on C16 axial; F20 on C19 axial; C21 on C19 equatorial  3.77
3          C1-C2-C3-C4 166°; C2-C3-C4-C5 -78°; C9-C10-S11-N12 80°; C10-S11-N12-H41 -114°; C15-C16-S17-H46 80°; C2 on C3 equatorial; C4 on C3 axial; C10 on C9 equatorial; N18 on C19 axial; F20 on C19 equatorial; C8 on C9 axial; S11 on C10 equatorial; S17 on C16 axial; F20 on C19 axial; C21 on C19 equatorial   6.16
4          C1-C2-C3-C4 62°; C2-C3-C4-C5 -84°; C9-C10-S11-N12 81°; C10-S11-N12-H41 120°; C15-C16-S17-H46 -73°; C2 on C3 equatorial; C4 on C3 axial; C10 on C9 equatorial; N18 on C19 axial; F20 on C19 equatorial; C8 on C9 axial; S11 on C10 equatorial; S17 on C16 axial; F20 on C19 axial; C21 on C19 equatorial    8.15

CC[C@@]1(C(C)(C)C)NC[C@H](NN)CC[C@H]1N(C)C:

conformer  shape                                                                                                relative energy (kJ/mol)
1          C1-C2-C3-C4 -171°; C2-C3-C4-C5 81°; C9-C10-N11-N12 73°; C10-N11-N12-H38 -157°; C14-C15-N16-C17 -78°  0.00
2          C1-C2-C3-C4 -68°; C2-C3-C4-C5 89°; C9-C10-N11-N12 -59°; C10-N11-N12-H38 30°; C14-C15-N16-C17 -81°    7.91
3          C1-C2-C3-C4 -68°; C2-C3-C4-C5 83°; C9-C10-N11-N12 60°; C10-N11-N12-H38 152°; C14-C15-N16-C17 42°     11.58
4          C1-C2-C3-C4 49°; C2-C3-C4-C5 163°; C9-C10-N11-N12 172°; C10-N11-N12-H38 -32°; C14-C15-N16-C17 38°    12.17
5          C1-C2-C3-C4 49°; C2-C3-C4-C5 163°; C9-C10-N11-N12 75°; C10-N11-N12-H38 -154°; C14-C15-N16-C17 35°    14.25

CC[C@@]1(C(C)=O)S[C@@H]2C[C@@H](S[C@@H](N)S(C)(=O)=O)C[C@@H]21:

conformer  shape                                                                                                 relative energy (kJ/mol)
1          C1-C2-C3-C4 -62°; C2-C3-C4-C5 111°; C9-C10-S11-C12 -115°; C10-S11-C12-N13 165°; S11-C12-N13-H33 179°  0.00
2          C1-C2-C3-C4 -62°; C2-C3-C4-C5 -52°; C9-C10-S11-C12 -69°; C10-S11-C12-N13 88°; S11-C12-N13-H33 55°     6.98
3          C1-C2-C3-C4 -62°; C2-C3-C4-C5 107°; C9-C10-S11-C12 -99°; C10-S11-C12-N13 -63°; S11-C12-N13-H33 -52°   13.46
4          C1-C2-C3-C4 -62°; C2-C3-C4-C5 106°; C9-C10-S11-C12 -73°; C10-S11-C12-N13 150°; S11-C12-N13-H33 167°   14.03
5          C1-C2-C3-C4 -178°; C2-C3-C4-C5 98°; C9-C10-S11-C12 39°; C10-S11-C12-N13 68°; S11-C12-N13-H33 55°      15.19

CC[C@@]1(C(C)=O)S[C@@H]2C[C@@H](S[C@H](N)S(C)(=O)=O)C[C@@H]21:

conformer  shape                                                                                                relative energy (kJ/mol)
1          C1-C2-C3-C4 59°; C2-C3-C4-C5 95°; C9-C10-S11-C12 -135°; C10-S11-C12-N13 65°; S11-C12-N13-H33 54°     0.00
2          C1-C2-C3-C4 60°; C2-C3-C4-C5 87°; C9-C10-S11-C12 -77°; C10-S11-C12-N13 -141°; S11-C12-N13-H33 178°   0.03
3          C1-C2-C3-C4 -178°; C2-C3-C4-C5 96°; C9-C10-S11-C12 -76°; C10-S11-C12-N13 -141°; S11-C12-N13-H33 57°  0.56
4          C1-C2-C3-C4 -179°; C2-C3-C4-C5 105°; C9-C10-S11-C12 -66°; C10-S11-C12-N13 74°; S11-C12-N13-H33 54°   3.07
5          C1-C2-C3-C4 -177°; C2-C3-C4-C5 97°; C9-C10-S11-C12 83°; C10-S11-C12-N13 -69°; S11-C12-N13-H33 -174°  4.49